**Calculated bond strengths of CC1C2C(N)C12 (gas phase, 298.15 K, machine-learned potential, ±0.4 kcal/mol)**

| bond | radicals formed | bond dissociation enthalpy (kcal/mol) |
| --- | --- | --- |
| C-N | CC1C2[CH]C12 + amino radical ([NH2]) | 87.4 |
| C-C | methyl radical ([CH3]) + NC1C2[CH]C12 | 90.3 |
| C-H | CC1C2[C](N)C12 + hydrogen atom ([H]) | 95.5 |
| N-H | CC1C2C([NH])C12 + hydrogen atom ([H]) | 97.4 |
| C-H | C[C]1C2C(N)C12 + hydrogen atom ([H]) | 98.5 |
| C-H | [CH2]C1C2C(N)C12 + hydrogen atom ([H]) | 98.8 |
| C-H | CC1[C]2C(N)C21 + hydrogen atom ([H]) | 111.1 |